Geometry (calculated, gas phase, Å, at the energy minimum)

28
C13H10N4O
N -0.3048 0.0211 2.1519
H -0.9097 0.1897 4.1150
C -2.5703 1.2848 -1.7414
C -0.1034 -0.1452 3.4784
C -3.1665 1.6267 -2.9450
C 0.6319 -0.3644 1.3012
H 3.0696 -1.4244 0.1403
H -0.7235 0.6125 -5.0505
C 2.0397 -1.1154 3.1423
H -2.9681 1.6530 -5.0848
N 2.9197 -1.4120 1.1340
H -1.3227 0.5947 0.3502
C -1.3032 0.6974 -1.7247
N 3.8356 -1.8813 2.0029
O 1.2831 -0.5451 -0.9603
C -1.2457 0.8022 -4.1233
C 1.8217 -0.9394 1.7650
H -4.1470 2.0810 -2.9429
H 0.3431 -0.0004 -2.9084
C 1.0363 -0.7011 4.0266
C 0.4199 -0.1866 -0.1670
C -0.6334 0.4528 -2.9237
H 3.8923 -2.0202 4.0756
C 3.3293 -1.7140 3.2115
H -3.0840 1.4706 -0.8067
H 1.1327 -0.8052 5.0974
N -0.7670 0.3813 -0.4677
C -2.5056 1.3868 -4.1457

Structure: O=C(Nc1ccccc1)c1nccc2cn[nH]c12

22
C11H7NO3
O 2.6607 1.5514 3.2906
C -2.1249 0.1558 -2.0218
H 0.2839 -1.5998 0.6679
N 1.9853 2.2286 2.5287
C -1.3901 -0.5204 -1.1539
C -0.5171 0.1941 -0.2200
C -0.2841 -2.6880 -1.6590
C -0.4683 1.5969 -0.1958
O 1.9780 3.4514 2.5043
H -1.0766 2.1725 -0.8818
H -2.3391 -2.3275 -1.8118
H -1.7353 -2.3884 -0.1737
C -1.5022 -2.0321 -1.1793
O -2.7777 0.7406 -2.7811
H 0.3881 3.3444 0.7237
C 1.1032 0.1427 1.5806
H 1.7251 -0.3982 2.2761
H 1.6142 -3.6810 -2.3982
C 0.3458 2.2672 0.6973
C 0.7257 -3.2161 -2.0493
C 1.1225 1.5262 1.5781
C 0.2828 -0.5202 0.6784

Structure: C#CCC(=C=O)c1ccc([N+](=O)[O-])cc1

20
C8H7F2N3
C 0.8812 2.2743 2.5567
H 1.7663 -2.1132 -1.5386
N 1.4880 2.6674 3.4603
C 0.5601 -0.3250 -1.4545
H -0.1509 -0.5685 -2.2427
F -0.8131 -2.0262 0.4683
N -2.0050 1.7880 0.3265
C -1.4199 0.9847 -0.5555
H 1.7059 -1.3602 0.0534
C 1.1145 -1.6045 -0.8288
H 0.4352 -3.4999 0.0098
C 0.0849 1.8091 1.4496
H 1.3883 0.2151 -1.9138
F -0.7036 -2.9312 -1.5149
H -1.6944 2.8514 2.0785
H -2.0292 0.6317 -1.3773
C -0.0829 0.5855 -0.4485
C 0.0447 -2.5843 -0.4304
N 0.6756 1.0047 0.5612
C -1.2457 2.2012 1.3406

Structure: N#Cc1cncc(CCC(F)F)n1